Calculated enthalpies of isomers of C14H20O (isolated molecules, 298.15 K, machine-learned potential, ±0.2 kcal/mol)

{"isomer": "COC[C@@H]1CC[C@H](c2ccccc2)CC1", "enthalpy_above_the_lowest_of_these_kcal_per_mol": 1.6}
{"isomer": "COC[C@@H]1CC[C@@H](c2ccccc2)CC1", "enthalpy_above_the_lowest_of_these_kcal_per_mol": 0.0}